A relaxed molecule, calculated positions (Å). Atoms in no particular order

atom x y z
H1 -1.445 1.179 -1.487
H2 2.321 -1.410 2.424
H3 -3.077 -0.718 1.003
H4 -1.055 0.671 2.200
O5 1.833 0.611 -3.331
O6 1.634 0.374 1.611
H7 3.421 -0.629 1.275
H8 -2.681 -0.803 -1.346
C9 -0.848 0.343 -1.134
C10 -2.018 -0.694 0.754
H11 0.190 1.801 0.143
C12 -1.764 -0.837 -0.761
H13 0.633 -0.827 -2.033
O14 0.430 2.121 -2.633
C15 0.934 -0.136 0.593
N16 0.824 0.972 -2.750
C17 2.707 -0.456 2.076
N18 0.035 -0.033 -2.223
H19 -1.266 -1.779 -0.981
H20 -1.541 -1.515 1.287
H21 3.166 0.094 2.888
C22 -0.190 0.781 0.182
O23 1.178 -1.213 0.096
H24 -2.054 1.466 0.988
C25 -1.366 0.636 1.159

Bonds of each atom but hydrogen, with their lengths:
O5: N16 1.219
O6: C15 1.337, C17 1.434
C9: H1 1.086, C12 1.540, N18 1.452, C22 1.535
C10: H3 1.088, C12 1.543, H20 1.089, C25 1.536
C12: H8 1.088, C9 1.540, C10 1.543, H19 1.088
O14: N16 1.220
C15: O6 1.337, C22 1.508, O23 1.211
N16: O5 1.219, O14 1.220, N18 1.382
C17: H2 1.086, O6 1.434, H7 1.087, H21 1.083
N18: C9 1.452, H13 1.012, N16 1.382
C22: C9 1.535, H11 1.089, C15 1.508, C25 1.536
O23: C15 1.211
C25: H4 1.087, C10 1.536, C22 1.536, H24 1.092

Double bonds: O5=N16, C15=O23

SMILES: COC(=O)[C@@H]1CCC[C@@H]1N[N+](=O)[O-]

Atoms in the order of the SMILES: C17, O6, C15, O23, C22, C25, C10, C12, C9, N18, N16, O5, O14